## Isomers, computed (gas phase, 298.15 K)

### C10H14N2 (±0.5 kcal/mol)

isomer: enthalpy above the lowest of these (kcal/mol)
- c1nc2c([nH]1)[C@@H]1CCC[C@@H]1CC2: 0.0
- c1ccc(N[C@@H]2CCCN2)cc1: 13.6
- Cc1cc(/C=C\C(C)C)ncn1: 15.4
- c1ccc2c(c1)CCNCNC2: 19.7
- NNc1ccc2c(c1)CCCC2: 22.0
- N#C[C@@H]1N[C@@H]2CCC[C@@]23CC[C@@H]13: 31.0

### C6H7ClOS (±0.4 kcal/mol)

- OC[C@@H](Cl)c1cccs1: 0.0
- ClCSCc1ccco1: 10.9
- C=C/C=C(\CCl)C(=O)S: 13.8
- C=C/C=C(\SC)C(=O)Cl: 14.8

### C12H16FN (±0.2 kcal/mol)

- CC(C)(C)[C@@H]1N[C@H]1c1ccc(F)cc1: 0.0
- CC(C)(C)[C@@H]1N[C@@H]1c1ccc(F)cc1: 3.8

### C8H10OS (±0.2 kcal/mol)

- S\C=C/C=C/C=C/[C@@H]1CO1: 0.0
- S\C=C/C=C/C=C\[C@@H]1CO1: 1.0
- S/C=C/C=C\C=C/[C@@H]1CO1: 2.4
- S\C=C/C=C\C=C/[C@@H]1CO1: 4.0

### C7H11ClO2 (±0.2 kcal/mol)

- COCCC(=O)/C=C/CCl: 0.0
- COCCC(=O)/C=C\CCl: 1.4

### C12H24NOP (±0.2 kcal/mol)

- C[C@@H]1CCN(P(C)C)[C@H]2CCOCC[C@@H]12: 0.0
- C[C@@H]1CCN(P(C)C)[C@@H]2CCOCC[C@@H]12: 2.0
- C[C@@H]1CCN(P(C)C)[C@H]2CCOCC[C@H]12: 2.6
- C[C@@H]1CCN(P(C)C)[C@@H]2CCOCC[C@H]12: 3.0

### C9H12N4 (±0.2 kcal/mol)

- c1nnc2c(n1)C[C@@H]1CCC[C@@H]1N2: 0.0
- c1nnc2c(n1)C[C@@H]1CCC[C@H]1N2: 1.4

### C8H12O3 (±0.2 kcal/mol)

- CC[C@@H](O)[C@H](O)c1ccco1: 0.0
- CC[C@@H](O)[C@@H](O)c1ccco1: 0.2